Geometry and vibrations of Nc1ccccc1C(=O)O/C=N/O, C8H8N2O3, computed (isolated molecules, Å, at the energy minimum)

Harmonic vibrations (cm^-1): 43, 67, 85, 98, 140, 238, 247, 286, 331, 338, 373, 415, 427, 438, 465, 534, 566, 578, 624, 679, 709, 766, 804, 826, 867, 882, 940, 979, 998, 1014, 1048, 1076, 1094, 1176, 1180, 1201, 1271, 1283, 1320, 1349, 1379, 1432, 1494, 1527, 1607, 1639, 1668, 1715, 1759, 3176, 3194, 3212, 3214, 3229, 3576, 3718, 3853
Zero-point energy: 414 kJ/mol
Entropy at 298.15 K (vibrations below 60 cm^-1 counted as 60): 452.8 J/(mol K)
Rotational constants (GHz): 1.924, 0.406, 0.336

21
C8H8N2O3
H -3.377 4.756 -0.933
O -2.691 4.494 -0.316
C -0.379 -1.036 -1.064
H -1.134 -0.466 -1.583
H 1.231 -3.999 -1.140
O 0.404 1.524 1.383
N -2.394 3.191 -0.744
C -1.485 2.708 -0.005
H -0.530 -2.731 -2.358
C 0.949 -3.009 -0.810
H 1.726 0.280 2.092
H 2.684 -1.151 2.183
H 2.330 -3.024 0.822
C -0.099 0.903 0.473
C -0.041 -2.299 -1.498
C 1.572 -2.463 0.291
C 1.238 -1.177 0.755
C 0.248 -0.454 0.052
H -1.008 3.208 0.826
O -1.091 1.439 -0.302
N 1.847 -0.694 1.876